Computed positions (Å), displacements from the relaxed shape (Å), forces (eV/Å, ±0.009) and work on the way back, half of force times distance (eV), distorted molecules. Atoms in the order of the SMILES, hydrogens last

C#CCC(=C=O)Cc1ccc(C(F)(F)F)cc1:

{"atoms": ["C", "C", "C", "C", "C", "O", "C", "C", "C", "C", "C", "C", "F", "F", "F", "C", "C", "H", "H", "H", "H", "H", "H", "H", "H", "H"],
 "positions": [[1.059, -3.458, -2.022], [0.254, -3.065, -1.03], [-0.582, -2.667, 0.065], [0.304, -2.21, 1.206], [0.189, -2.769, 2.374], [0.007, -3.13, 3.439], [1.44, -1.064, 0.947], [0.702, 0.161, 0.484], [0.693, 0.552, -0.906], [0.101, 1.688, -1.349], [-0.589, 2.451, -0.483], [-1.392, 3.805, -0.901], [-0.787, 4.175, -2.092], [-1.231, 4.741, 0.013], [-2.715, 3.493, -1.111], [-0.543, 2.109, 0.922], [-0.038, 1.038, 1.336], [1.605, -3.796, -2.777], [-1.143, -1.772, -0.299], [-1.236, -3.43, 0.382], [2.058, -1.413, 0.183], [1.874, -0.943, 1.788], [1.182, -0.115, -1.549], [0.057, 1.983, -2.402], [-1.202, 2.879, 1.583], [0.002, 0.816, 2.381]],
 "displacements": [[0.111, 0.036, -0.016], [-0.007, 0.055, 0.059], [-0.039, -0.032, 0.03], [-0.019, -0.05, 0.028], [-0.007, -0.07, 0.005], [-0.079, 0.039, 0.01], [0.1, 0.003, 0.008], [0.021, -0.04, 0.029], [-0.007, 0.014, -0.01], [0.04, 0.001, 0.001], [0.009, -0.057, -0.037], [-0.061, 0.08, 0.024], [0.075, 0.007, 0.004], [0.013, 0.006, 0.064], [-0.077, 0.016, -0.013], [0.087, -0.073, 0.015], [-0.044, 0.006, -0.014], [0.063, 0.042, 0.039], [0.024, 0.035, 0.015], [-0.019, -0.006, 0.015], [0.002, -0.002, -0.007], [-0.02, -0.072, -0.069], [-0.032, -0.009, 0.048], [-0.025, 0.039, -0.003], [-0.061, 0.051, -0.023], [0.024, 0.041, -0.019]],
 "forces": [[-7.404, 3.837, 9.391], [5.842, -3.506, -7.704], [0.714, 2.358, 0.004], [1.396, 1.272, -0.983], [0.155, 1.316, -1.761], [-0.252, -1.311, 2.722], [-6.504, -1.704, -4.193], [-0.591, 1.77, -2.172], [0.974, -2.203, 3.25], [-1.058, 1.098, -2.195], [-1.473, 2.581, 2.616], [2.222, -4.041, -0.893], [-1.611, 0.478, 1.337], [-0.72, 0.166, -0.632], [1.7, 1.278, 0.218], [-6.033, 8.844, -2.721], [4.39, -6.719, 2.555], [1.961, -1.119, -2.659], [-0.039, -0.654, 0.396], [-0.848, -0.83, 0.183], [1.2, -0.591, -1.069], [3.297, 1.007, 5.641], [0.673, -0.604, -1.065], [0.351, -0.421, 0.307], [1.907, -2.118, -1.186], [-0.248, -0.182, 0.613]],
 "work": [[0.417], [0.344], [0.052], [0.059], [0.051], [0.002], [0.345], [0.073], [0.035], [0.022], [0.129], [0.24], [0.056], [0.024], [0.057], [0.606], [0.135], [0.014], [0.009], [-0.012], [-0.006], [0.264], [0.034], [0.013], [0.099], [0.013]]}

Sum of the work: 3.072 eV. Energy above the relaxed shape: 3.104 eV

C/C=C/CN(C)C:

{"atoms": ["C", "C", "C", "C", "N", "C", "C", "H", "H", "H", "H", "H", "H", "H", "H", "H", "H", "H", "H", "H"],
 "positions": [[0.208, -3.208, 0.963], [-0.101, -2.018, 0.112], [0.658, -0.926, 0.033], [0.357, 0.247, -0.844], [0.295, 1.494, -0.093], [-0.86, 1.514, 0.786], [0.243, 2.623, -1.003], [1.13, -3.059, 1.523], [0.331, -4.196, 0.293], [-0.597, -3.404, 1.671], [-1.01, -2.062, -0.481], [1.565, -0.856, 0.626], [-0.579, 0.064, -1.4], [1.154, 0.357, -1.583], [-1.806, 1.459, 0.223], [-0.859, 2.436, 1.366], [-0.821, 0.67, 1.472], [0.227, 3.551, -0.434], [-0.65, 2.599, -1.648], [1.126, 2.624, -1.64]],
 "displacements": [[0.0, 0.0, 0.0], [0.0, 0.0, 0.0], [0.0, 0.0, 0.0], [0.0, 0.0, 0.0], [0.0, 0.0, 0.0], [0.0, 0.0, 0.0], [0.0, 0.0, 0.0], [0.0, 0.0, 0.0], [0.011, -0.09, -0.061], [0.0, 0.0, 0.0], [0.0, 0.0, 0.0], [0.0, 0.0, 0.0], [0.0, 0.0, 0.0], [0.0, 0.0, 0.0], [0.0, 0.0, 0.0], [0.0, 0.0, 0.0], [0.0, 0.0, 0.0], [0.0, 0.0, 0.0], [0.0, 0.0, 0.0], [0.0, 0.0, 0.0]],
 "forces": [[0.26, -1.854, -1.345], [-0.008, -0.108, -0.039], [0.015, -0.008, 0.008], [-0.009, -0.006, 0.01], [0.004, 0.024, 0.0], [0.004, -0.041, 0.005], [0.011, -0.034, -0.012], [0.001, -0.079, -0.062], [-0.267, 2.14, 1.471], [-0.009, -0.09, -0.05], [0.002, -0.001, 0.007], [0.008, 0.0, 0.002], [-0.007, 0.0, -0.002], [0.008, -0.002, -0.004], [-0.001, -0.002, 0.006], [0.0, 0.007, 0.004], [-0.001, 0.027, -0.017], [-0.003, 0.014, 0.008], [-0.004, 0.006, 0.0], [-0.007, 0.004, 0.008]],
 "work": [[0.0], [0.0], [0.0], [0.0], [0.0], [0.0], [0.0], [0.0], [0.143], [0.0], [0.0], [0.0], [0.0], [0.0], [0.0], [0.0], [0.0], [0.0], [0.0], [0.0]]}

Sum of the work: 0.143 eV. Energy above the relaxed shape: 0.158 eV

O=C(/C=C\[C@@H](O)[C@@H]1CO1)c1ccc(F)cc1:

{"atoms": ["O", "C", "C", "C", "C", "O", "C", "C", "O", "C", "C", "C", "C", "F", "C", "C", "H", "H", "H", "H", "H", "H", "H", "H", "H", "H", "H"],
 "positions": [[0.104, 0.272, 1.168], [-0.542, 0.173, 0.293], [0.36, 0.082, -0.891], [1.728, -0.56, -0.891], [2.245, -1.187, 0.303], [3.097, -2.499, -0.035], [3.204, -0.085, 0.977], [4.385, 0.056, 0.415], [4.167, -0.576, 1.478], [-1.8, 0.448, 0.058], [-2.607, 1.147, 0.998], [-3.976, 1.183, 0.938], [-4.594, 0.795, -0.264], [-5.937, 1.046, -0.256], [-3.789, 0.222, -1.351], [-2.667, 0.025, -1.15], [0.032, 0.435, -1.921], [2.2, -0.915, -1.818], [1.482, -1.492, 0.945], [3.674, -2.188, 0.623], [2.483, 0.79, 1.411], [4.832, -0.471, -0.36], [5.036, 0.952, 0.38], [-1.947, 1.385, 1.816], [-4.676, 1.763, 1.618], [-4.578, -0.094, -2.025], [-2.04, -0.244, -1.955]],
 "displacements": [[0.02, -0.138, -0.094], [-0.125, -0.115, 0.139], [-0.049, 0.133, 0.136], [0.152, 0.143, 0.055], [-0.005, 0.022, 0.013], [0.068, -0.174, 0.06], [0.072, 0.049, 0.078], [-0.106, -0.024, 0.002], [-0.081, 0.076, -0.15], [0.082, -0.038, 0.093], [-0.006, 0.042, 0.007], [-0.009, -0.119, 0.06], [0.009, -0.064, 0.007], [-0.013, 0.002, 0.13], [0.139, -0.008, -0.05], [-0.112, -0.026, 0.027], [-0.009, 0.196, 0.08], [0.078, 0.002, 0.038], [-0.028, 0.0, -0.098], [0.009, 0.272, 0.006], [-0.115, 0.118, 0.028], [-0.026, 0.055, 0.045], [0.076, -0.091, -0.177], [0.12, -0.043, -0.057], [-0.135, -0.022, -0.036], [-0.108, 0.012, 0.146], [-0.021, 0.208, 0.014]],
 "forces": [[7.06, 1.175, 15.969], [1.533, -1.113, -13.334], [4.083, -2.583, -4.688], [-5.829, 0.912, -0.931], [2.1, -0.497, -0.889], [-2.976, 3.194, -0.364], [-17.655, 3.714, -3.377], [8.171, 6.215, -8.537], [8.941, -7.836, 13.245], [-12.696, 1.492, -1.88], [3.309, -2.154, 0.082], [-2.782, 1.629, -1.179], [1.155, 0.799, 2.565], [1.201, -0.789, -1.17], [-20.809, 3.461, 0.095], [20.248, -1.792, 3.472], [0.425, -0.461, 1.295], [-0.197, 0.997, 0.189], [-0.92, -0.506, 1.254], [2.404, -0.805, 1.494], [2.09, -1.959, -0.648], [-0.373, -1.684, -1.833], [-0.89, 0.236, 1.107], [-0.716, 0.757, 0.821], [1.348, -0.973, -0.479], [1.195, -0.221, -1.483], [0.577, -1.209, -0.796]],
 "work": [[0.761], [0.959], [0.591], [0.403], [0.016], [0.39], [0.676], [0.516], [1.653], [0.636], [0.055], [0.12], [0.011], [0.085], [1.462], [1.064], [-0.005], [0.003], [0.049], [0.094], [0.245], [0.083], [0.143], [0.083], [0.072], [0.174], [0.137]]}

Sum of the work: 10.476 eV. Energy above the relaxed shape: 9.879 eV

C/N=C(\COc1ccccc1)OC:

{"atoms": ["C", "N", "C", "C", "O", "C", "C", "C", "C", "C", "C", "O", "C", "H", "H", "H", "H", "H", "H", "H", "H", "H", "H", "H", "H", "H"],
 "positions": [[1.634, 1.459, -1.598], [0.185, 1.44, -1.693], [-0.376, 0.423, -1.686], [0.145, -1.065, -1.559], [1.105, -1.189, -0.531], [0.676, -1.034, 0.758], [-0.65, -0.839, 1.128], [-0.963, -0.706, 2.48], [0.024, -0.763, 3.452], [1.35, -0.958, 3.066], [1.678, -1.093, 1.727], [-1.77, 0.272, -1.809], [-2.424, 1.528, -1.975], [2.118, 0.576, -2.019], [1.997, 2.342, -2.121], [1.936, 1.541, -0.554], [-0.677, -1.769, -1.423], [0.675, -1.322, -2.474], [-1.438, -0.785, 0.392], [-1.995, -0.554, 2.767], [-0.231, -0.655, 4.496], [2.13, -1.008, 3.812], [2.699, -1.246, 1.409], [-3.481, 1.297, -2.05], [-2.225, 2.174, -1.123], [-2.07, 2.025, -2.876]],
 "displacements": [[0.0, 0.0, 0.0], [0.0, 0.0, 0.0], [0.049, 0.088, -0.001], [0.0, 0.0, 0.0], [0.0, 0.0, 0.0], [0.0, 0.0, 0.0], [0.0, 0.0, 0.0], [0.0, 0.0, 0.0], [0.0, 0.0, 0.0], [0.0, 0.0, 0.0], [0.0, 0.0, 0.0], [0.0, 0.0, 0.0], [0.0, 0.0, 0.0], [0.0, 0.0, 0.0], [0.0, 0.0, 0.0], [0.0, 0.0, 0.0], [0.0, 0.0, 0.0], [0.0, 0.0, 0.0], [0.0, 0.0, 0.0], [0.0, 0.0, 0.0], [0.0, 0.0, 0.0], [0.0, 0.0, 0.0], [0.0, 0.0, 0.0], [0.0, 0.0, 0.0], [0.0, 0.0, 0.0], [0.0, 0.0, 0.0]],
 "forces": [[0.263, 0.409, -0.002], [4.204, 7.006, -0.027], [-5.359, -9.553, 0.086], [0.195, 1.135, -0.059], [0.054, -0.099, 0.062], [0.031, -0.028, -0.062], [-0.033, -0.002, -0.023], [0.006, 0.016, 0.031], [0.027, -0.005, -0.02], [-0.033, 0.003, 0.02], [-0.012, 0.017, 0.024], [1.094, 0.869, 0.023], [-0.149, -0.152, -0.039], [-0.107, 0.006, 0.002], [0.02, -0.03, 0.017], [-0.051, -0.002, -0.021], [-0.073, 0.286, 0.006], [-0.001, -0.017, -0.007], [0.019, 0.012, -0.012], [0.003, -0.003, -0.008], [0.003, -0.006, 0.005], [0.007, 0.005, -0.004], [0.01, -0.009, -0.004], [-0.022, 0.072, -0.009], [-0.049, 0.044, 0.03], [-0.047, 0.027, -0.009]],
 "work": [[0.0], [0.0], [0.552], [0.0], [0.0], [0.0], [0.0], [0.0], [0.0], [0.0], [0.0], [0.0], [0.0], [0.0], [0.0], [0.0], [0.0], [0.0], [0.0], [0.0], [0.0], [0.0], [0.0], [0.0], [0.0], [0.0]]}

Sum of the work: 0.552 eV. Energy above the relaxed shape: 0.511 eV